Geometry, computed (isolated molecules, Å, at the energy minimum)

O=C(O[C@H]1CC[C@H]2SCC[C@H]21)c1cn[nH]c1, C11H14N2O2S

Rotational constants (GHz): 1.183, 0.233, 0.224

30
O=C(O[C@H]1CC[C@H]2SCC[C@H]21)c1cn[nH]c1
O -1.9878 -0.3455 -1.1971
C -0.8420 -0.2409 -1.5668
O 0.2201 -0.6085 -0.8305
C -0.0838 -1.1559 0.4616
C 1.1808 -1.7255 1.0747
C 0.7631 -1.9236 2.5278
C -0.0956 -0.6855 2.8468
S 0.8723 0.6226 3.6678
C 0.1541 1.9187 2.6321
C 0.0259 1.2724 1.2631
C -0.5796 -0.1182 1.4802
C -0.4304 0.3006 -2.8612
C 0.8639 0.4869 -3.3957
N 0.8171 1.0127 -4.6104
N -0.5017 1.1633 -4.8560
C -1.2853 0.7544 -3.8450
H -0.8363 -1.9343 0.3296
H 1.9781 -0.9836 1.0060
H 1.5144 -2.6373 0.5840
H 1.6076 -2.0283 3.2058
H 0.1498 -2.8224 2.6176
H -0.9366 -0.9420 3.4869
H -0.8153 2.2227 3.0274
H 0.8209 2.7783 2.6361
H -0.5913 1.8676 0.5885
H 1.0189 1.1856 0.8212
H -1.6649 -0.0475 1.4577
H 1.8105 0.2573 -2.9396
H -0.7884 1.5517 -5.7351
H -2.3586 0.8041 -3.8774

O=C(O[C@H]1CC[C@@H]2SCC[C@H]12)c1cn[nH]c1, C11H14N2O2S

Rotational constants (GHz): 1.418, 0.227, 0.208

30
O=C(O[C@H]1CC[C@@H]2SCC[C@H]12)c1cn[nH]c1
O -1.8441 -0.3767 1.1161
C -1.6943 0.3650 0.1728
O -0.6632 0.2877 -0.6836
C 0.2798 -0.7749 -0.4139
C 1.1883 -0.8633 -1.6305
C 2.3070 0.1258 -1.3206
C 2.5744 -0.1221 0.1636
S 3.5861 -1.6234 0.4496
C 2.2313 -2.5660 1.2067
C 1.3145 -1.5149 1.8148
C 1.1838 -0.4029 0.7826
C -2.6062 1.4518 -0.1824
C -2.5441 2.3782 -1.2471
N -3.5730 3.2115 -1.2271
N -4.2940 2.8226 -0.1543
C -3.7599 1.7789 0.5006
H -0.2905 -1.6827 -0.2248
H 0.6473 -0.6575 -2.5514
H 1.6023 -1.8710 -1.6900
H 3.1920 -0.0116 -1.9381
H 1.9489 1.1497 -1.4538
H 3.0838 0.7101 0.6441
H 2.6509 -3.2410 1.9489
H 1.7155 -3.1582 0.4501
H 0.3374 -1.9199 2.0787
H 1.7792 -1.1173 2.7176
H 0.7874 0.5011 1.2439
H -1.7942 2.4610 -2.0137
H -5.1391 3.3157 0.0650
H -4.2074 1.3443 1.3760

CCC[C@](C)(CNO)[C@H]1Cc2nc[nH]c2[C@H](F)C1, C13H22FN3O

Rotational constants (GHz): 0.627, 0.253, 0.207

40
CCC[C@](C)(CNO)[C@H]1Cc2nc[nH]c2[C@H](F)C1
C -1.7981 1.3842 -3.3158
C -1.3209 1.1216 -1.8938
C -1.2151 -0.3731 -1.6110
C -0.8856 -0.7842 -0.1624
C -0.7789 -2.3105 -0.1298
C -2.0118 -0.3387 0.7856
N -3.3278 -0.7201 0.2811
O -4.2839 -0.2841 1.2682
C 0.4191 -0.1013 0.3179
C 0.7353 -0.3387 1.8043
C 2.0542 0.2749 2.1264
N 2.5203 0.5683 3.3867
C 3.7012 1.1102 3.1915
N 4.0290 1.1730 1.8743
C 2.9674 0.6384 1.1795
C 2.8242 0.4449 -0.2745
F 2.5944 1.6812 -0.9097
C 1.6402 -0.4726 -0.5349
H -2.7891 0.9592 -3.4801
H -1.8501 2.4505 -3.5303
H -1.1209 0.9295 -4.0396
H -2.0069 1.5946 -1.1853
H -0.3513 1.5998 -1.7452
H -2.1525 -0.8615 -1.8936
H -0.4680 -0.8043 -2.2818
H -0.5243 -2.6771 0.8644
H -0.0226 -2.6674 -0.8293
H -1.7343 -2.7513 -0.4110
H -1.9545 0.7411 0.9679
H -1.8985 -0.8363 1.7475
H -3.5485 -0.1276 -0.5120
H -4.7620 -1.0918 1.4645
H 0.2714 0.9775 0.2071
H 0.7590 -1.4079 2.0316
H -0.0258 0.1067 2.4441
H 4.3571 1.4741 3.9632
H 4.8583 1.5819 1.4847
H 3.7318 0.0507 -0.7345
H 1.4157 -0.4168 -1.5990
H 1.9528 -1.4969 -0.3168

CCC[C@](C)(CNO)[C@@H]1Cc2nc[nH]c2[C@@H](F)C1, C13H22FN3O

Rotational constants (GHz): 0.657, 0.253, 0.214

40
CCC[C@](C)(CNO)[C@@H]1Cc2nc[nH]c2[C@@H](F)C1
C -1.7761 -2.6771 -2.3741
C -1.4901 -1.6885 -1.2516
C -0.8087 -0.4320 -1.7835
C -0.6100 0.7184 -0.7765
C -1.9760 1.3307 -0.4534
C 0.2677 1.8051 -1.4146
N -0.2325 2.2668 -2.7111
O 0.4643 1.5430 -3.7435
C 0.0441 0.1969 0.5269
C 0.2122 1.2640 1.6217
C 0.8995 0.6504 2.7923
N 0.9105 1.1490 4.0744
C 1.6094 0.2787 4.7676
N 2.0620 -0.7482 4.0013
C 1.6032 -0.5171 2.7240
C 1.8267 -1.3210 1.5090
F 1.0764 -2.5111 1.5712
C 1.3861 -0.5155 0.2969
H -0.8549 -2.9641 -2.8827
H -2.2457 -3.5841 -1.9962
H -2.4422 -2.2388 -3.1183
H -2.4259 -1.4264 -0.7543
H -0.8635 -2.1719 -0.4998
H -1.4124 -0.0380 -2.6060
H 0.1512 -0.7091 -2.2262
H -2.4761 1.6266 -1.3744
H -1.8780 2.2198 0.1689
H -2.6123 0.6220 0.0767
H 1.2988 1.4601 -1.5313
H 0.2765 2.6806 -0.7613
H 0.1002 3.2132 -2.8488
H -0.2490 1.1328 -4.2364
H -0.6429 -0.5500 0.9356
H 0.7978 2.1124 1.2565
H -0.7526 1.6552 1.9404
H 1.8164 0.3410 5.8220
H 2.5746 -1.5497 4.3199
H 2.8646 -1.6419 1.4059
H 2.1707 0.2148 0.0830
H 1.3361 -1.1972 -0.5504

CSCCOCOC1(F)CC1, C7H13FO2S

Rotational constants (GHz): 1.891, 0.408, 0.361

24
CSCCOCOC1(F)CC1
C -0.8274 -2.4517 2.2609
S 0.8892 -2.9146 1.9681
C 1.1528 -2.1078 0.3787
C 1.3099 -0.6093 0.5046
O 1.4180 -0.0818 -0.8102
C 1.6180 1.2925 -0.8321
O 0.5095 2.0239 -0.3314
C -0.5347 2.1231 -1.2083
F -0.2272 2.9335 -2.2677
C -1.4549 0.9964 -1.4899
C -1.9017 2.2156 -0.6707
H -0.9381 -1.3816 2.4176
H -1.1444 -2.9710 3.1617
H -1.4523 -2.7733 1.4298
H 0.3242 -2.3448 -0.2895
H 2.0561 -2.5439 -0.0445
H 0.4498 -0.1692 1.0143
H 2.2061 -0.3667 1.0836
H 1.8120 1.5626 -1.8671
H 2.4487 1.5815 -0.1866
H -1.8390 0.9139 -2.4943
H -1.2830 0.0700 -0.9667
H -2.5684 2.9116 -1.1539
H -2.0233 2.0913 0.3936

CC/C=C/CC(C)C, C8H16

Rotational constants (GHz): 4.611, 0.798, 0.719

24
CC/C=C/CC(C)C
C -1.5217 2.8969 1.4288
C -2.1554 1.9681 0.3958
C -1.5233 0.6117 0.4004
C -0.8748 0.0671 -0.6293
C -0.2212 -1.2786 -0.6127
C 1.2912 -1.2296 -0.8556
C 1.8477 -2.6402 -0.9954
C 2.0054 -0.4790 0.2605
H -0.4651 3.0479 1.2105
H -1.5963 2.4711 2.4295
H -2.0114 3.8697 1.4399
H -2.0692 2.4033 -0.6012
H -3.2231 1.8729 0.6092
H -1.5909 0.0487 1.3285
H -0.7989 0.6321 -1.5556
H -0.4109 -1.7646 0.3489
H -0.6737 -1.9108 -1.3828
H 1.4627 -0.6960 -1.7962
H 1.3601 -3.1811 -1.8066
H 2.9191 -2.6228 -1.1944
H 1.6894 -3.2035 -0.0734
H 3.0795 -0.4407 0.0790
H 1.8443 -0.9837 1.2159
H 1.6365 0.5411 0.3564